## Heats of reaction, calculated (isolated molecules, 298.15 K, ±0.7 kcal/mol)

reaction: heat of reaction (kcal/mol)
CC(CCN(C)C)N[N+](=O)[O-] + methane, C = ethane, CC + CN(C)CCCN[N+](=O)[O-]: 5.2
CC(CCN(C)C)P(=O)(O)O + methane, C = CCC(C)P(=O)(O)O + trimethylamine, CN(C)C: 12.3
CC(CCO)OP(=O)(O)O + methane, C = CCC(C)OP(=O)(O)O + methanol, CO: 10.0
CC(CCO)OS(=O)(=O)O + methane, C = CCC(C)OS(=O)(=O)O + methanol, CO: 9.9